**Conformers, computed (gas phase, atoms numbered as in the SMILES, hydrogens last, from a machine-learned potential, ±0.1 kcal/mol)**

**CC(=O)c1cc(O)on1**

| conformer | shape | energy above the lowest (kcal/mol) |
| --- | --- | --- |
| 1 | C1-C2-C4-C5 180°; C5-C6-O7-H14 180° | 0.00 |
| 2 | C1-C2-C4-C5 180°; C5-C6-O7-H14 -1° | 1.03 |
| 3 | C1-C2-C4-C5 0°; C5-C6-O7-H14 180° | 4.82 |
| 4 | C1-C2-C4-C5 0°; C5-C6-O7-H14 0° | 6.52 |

**CC(=O)c1cc(S)on1**

| conformer | shape | energy above the lowest (kcal/mol) |
| --- | --- | --- |
| 1 | C1-C2-C4-C5 -180°; C5-C6-S7-H14 -180° | 0.00 |
| 2 | C1-C2-C4-C5 -180°; C5-C6-S7-H14 1° | 0.52 |
| 3 | C1-C2-C4-C5 0°; C5-C6-S7-H14 177° | 4.97 |
| 4 | C1-C2-C4-C5 0°; C5-C6-S7-H14 0° | 5.77 |

**CC(C)(C)c1cc(C#N)on1**

| conformer | shape | energy above the lowest (kcal/mol) |
| --- | --- | --- |
| 1 | C1-C2-C5-C6 -180° | 0.00 |
| 2 | C1-C2-C5-C6 0° | 0.67 |

**CC(C)(C)c1cc(C2CCC2)no1**

| conformer | shape | energy above the lowest (kcal/mol) |
| --- | --- | --- |
| 1 | C1-C2-C5-C6 -120°; C6-C7-C8-C9 -52° | 0.00 |
| 2 | C1-C2-C5-C6 3°; C6-C7-C8-C9 179° | 0.38 |
| 3 | C1-C2-C5-C6 0°; C6-C7-C8-C9 127° | 0.78 |
| 4 | C1-C2-C5-C6 -119°; C6-C7-C8-C9 -71° | 0.94 |
| 5 | C1-C2-C5-C6 -121°; C6-C7-C8-C9 -45° | 1.18 |

**CC(C)(C)c1cc(CO)on1**

| conformer | shape | energy above the lowest (kcal/mol) |
| --- | --- | --- |
| 1 | C1-C2-C5-C6 179°; C6-C7-C8-O9 -17°; C7-C8-O9-H24 -63° | 0.00 |
| 2 | C1-C2-C5-C6 177°; C6-C7-C8-O9 -1°; C7-C8-O9-H24 178° | 0.54 |
| 3 | C1-C2-C5-C6 -119°; C6-C7-C8-O9 0°; C7-C8-O9-H24 -179° | 1.30 |

**CC(C)(C)c1cc(Oc2ccccc2)on1**

| conformer | shape | energy above the lowest (kcal/mol) |
| --- | --- | --- |
| 1 | C1-C2-C5-C6 179°; C6-C7-O8-C9 3°; C7-O8-C9-C10 -101° | 0.00 |
| 2 | C1-C2-C5-C6 -176°; C6-C7-O8-C9 124°; C7-O8-C9-C10 -17° | 0.52 |
| 3 | C1-C2-C5-C6 0°; C6-C7-O8-C9 -2°; C7-O8-C9-C10 -82° | 0.89 |
| 4 | C1-C2-C5-C6 -14°; C6-C7-O8-C9 -126°; C7-O8-C9-C10 -158° | 1.33 |